# Conformers, calculated (isolated molecules, atoms numbered as in the SMILES, hydrogens last, ±0.4 kJ/mol)

## C=C(C)[C@H]1N[C@@H]1c1ccncc1

conformer	shape	energy above the lowest (kJ/mol)
1	C1-C2-C4-N5 13°; N5-C6-C7-C8 167°	0.0
2	C1-C2-C4-N5 7°; N5-C6-C7-C8 -100°	9.4
3	C1-C2-C4-N5 -109°; N5-C6-C7-C8 58°	14.1

## COC[C@H]1C[C@H]1Oc1ccccc1

conformer	shape	energy above the lowest (kJ/mol)
1	C1-O2-C3-C4 173°; O2-C3-C4-C5 -165°; C5-C6-O7-C8 157°; C6-O7-C8-C9 -8°	0.0
2	C1-O2-C3-C4 73°; O2-C3-C4-C5 -167°; C5-C6-O7-C8 -80°; C6-O7-C8-C9 -179°	3.3
3	C1-O2-C3-C4 179°; O2-C3-C4-C5 -159°; C5-C6-O7-C8 -81°; C6-O7-C8-C9 0°	4.3
4	C1-O2-C3-C4 -179°; O2-C3-C4-C5 83°; C5-C6-O7-C8 -81°; C6-O7-C8-C9 -179°	4.6

## COCCOC(C)=N

conformer	shape	energy above the lowest (kJ/mol)
1	C1-O2-C3-C4 -178°; O2-C3-C4-O5 71°; C3-C4-O5-C6 -177°; C4-O5-C6-C7 178°	0.0
2	C1-O2-C3-C4 177°; O2-C3-C4-O5 -69°; C3-C4-O5-C6 -82°; C4-O5-C6-C7 179°	0.2
3	C1-O2-C3-C4 -179°; O2-C3-C4-O5 -174°; C3-C4-O5-C6 -84°; C4-O5-C6-C7 -179°	2.3
4	C1-O2-C3-C4 -82°; O2-C3-C4-O5 76°; C3-C4-O5-C6 178°; C4-O5-C6-C7 180°	3.4
5	C1-O2-C3-C4 79°; O2-C3-C4-O5 -76°; C3-C4-O5-C6 -81°; C4-O5-C6-C7 -180°	3.7

## C=C[C@H](OC/C=C/c1ccc(F)cc1)C1CCC1

conformer	shape	energy above the lowest (kJ/mol)
1	C1-C2-C3-O4 -124°; C2-C3-O4-C5 69°; C3-O4-C5-C6 67°; O4-C5-C6-C7 -122°; C6-C7-C8-C9 -169°	0.0
2	C1-C2-C3-O4 -123°; C2-C3-O4-C5 73°; C3-O4-C5-C6 82°; O4-C5-C6-C7 11°; C6-C7-C8-C9 0°	1.9
3	C1-C2-C3-O4 13°; C2-C3-O4-C5 80°; C3-O4-C5-C6 -173°; O4-C5-C6-C7 2°; C6-C7-C8-C9 166°	3.4
4	C1-C2-C3-O4 -121°; C2-C3-O4-C5 71°; C3-O4-C5-C6 80°; O4-C5-C6-C7 7°; C6-C7-C8-C9 -16°	3.4
5	C1-C2-C3-O4 -121°; C2-C3-O4-C5 72°; C3-O4-C5-C6 -180°; O4-C5-C6-C7 -122°; C6-C7-C8-C9 -5°	4.8

## C=C[C@H](OC/C=C\c1ccc(F)cc1)C1CCC1

conformer	shape	energy above the lowest (kJ/mol)
1	C1-C2-C3-O4 -117°; C2-C3-O4-C5 75°; C3-O4-C5-C6 78°; O4-C5-C6-C7 -115°; C6-C7-C8-C9 -48°	0.0
2	C1-C2-C3-O4 -121°; C2-C3-O4-C5 73°; C3-O4-C5-C6 67°; O4-C5-C6-C7 82°; C6-C7-C8-C9 -27°	2.7
3	C1-C2-C3-O4 12°; C2-C3-O4-C5 81°; C3-O4-C5-C6 -174°; O4-C5-C6-C7 -147°; C6-C7-C8-C9 -35°	6.3
4	C1-C2-C3-O4 -124°; C2-C3-O4-C5 62°; C3-O4-C5-C6 -94°; O4-C5-C6-C7 -87°; C6-C7-C8-C9 -147°	6.3
5	C1-C2-C3-O4 -122°; C2-C3-O4-C5 64°; C3-O4-C5-C6 -96°; O4-C5-C6-C7 133°; C6-C7-C8-C9 43°	8.9

## CC[C@H]1[C@H](F)[C@@H](CO)NC[C@H]1NO

conformer	shape	energy above the lowest (kJ/mol)
1	C1-C2-C3-C4 178°; C4-C6-C7-O8 -177°; C6-C7-O8-H24 -39°; C10-C11-N12-O13 -55°; C11-N12-O13-H30 -126°; C2 on C3 equatorial; F5 on C4 equatorial; C7 on C6 equatorial; N12 on C11 axial; hydrogen bond O8-H···N9 2.27 Å	0.0
2	C1-C2-C3-C4 80°; C4-C6-C7-O8 63°; C6-C7-O8-H24 38°; C10-C11-N12-O13 -69°; C11-N12-O13-H30 125°; C2 on C3 equatorial; F5 on C4 equatorial; C7 on C6 equatorial; N12 on C11 axial; hydrogen bond O8-H···N9 2.24 Å	2.4
3	C1-C2-C3-C4 172°; C4-C6-C7-O8 63°; C6-C7-O8-H24 44°; C10-C11-N12-O13 -170°; C11-N12-O13-H30 124°; C2 on C3 equatorial; F5 on C4 equatorial; C7 on C6 equatorial; N12 on C11 axial; hydrogen bond O8-H···N9 2.29 Å	4.1
4	C1-C2-C3-C4 82°; C4-C6-C7-O8 -178°; C6-C7-O8-H24 -39°; C10-C11-N12-O13 -56°; C11-N12-O13-H30 -125°; C2 on C3 equatorial; F5 on C4 equatorial; C7 on C6 equatorial; N12 on C11 axial; hydrogen bond O8-H···N9 2.26 Å	6.1
5	C1-C2-C3-C4 179°; C4-C6-C7-O8 -71°; C6-C7-O8-H24 50°; C10-C11-N12-O13 -57°; C11-N12-O13-H30 -126°; C2 on C3 equatorial; F5 on C4 equatorial; C7 on C6 equatorial; N12 on C11 axial	8.0